**Computed proton affinities of O=C(O)PCCF (gas phase, 298.15 K, from a machine-learned potential, ±0.4 kcal/mol)**

ion formed       atom  proton affinity (kcal/mol)
OC(=[OH+])PCCF   O     198.3
O=C(O)[PH2+]CCF  P     197.8